## Electron affinities of radicals (calculated, isolated molecules, 298.15 K, from a machine-learned potential, ±0.6 kcal/mol)

| radical | anion | electron affinity (kcal/mol) |
| --- | --- | --- |
| [CH2]C(=O)NCC(C#N)c1ccc(C)cc1 | [CH2-]C(=O)NCC(C#N)c1ccc(C)cc1 | 46.9 |
| CC(=O)[N]CC(C#N)c1ccc(C)cc1 | CC(=O)[N-]CC(C#N)c1ccc(C)cc1 | 75.4 |
| CC(=O)NC[C](C#N)c1ccc(C)cc1 | CC(=O)NC[C-](C#N)c1ccc(C)cc1 | 49.7 |
| COC(=O)[CH]C(=O)Br | COC(=O)[CH-]C(=O)Br | 83.5 |
| C=CC(OC(=O)[CH]B(O)O)Oc1ccccc1 | C=CC(OC(=O)[CH-]B(O)O)Oc1ccccc1 | 66.3 |
| C=CC(OC(=O)CB([O])O)Oc1ccccc1 | C=CC(OC(=O)CB([O-])O)Oc1ccccc1 | 90.3 |